Vibrations, computed (gas phase, harmonic)

BrCc1cccs1, C5H5BrS

Harmonic vibrations (cm^-1): 42, 95, 258, 285, 478, 563, 587, 639, 689, 714, 761, 846, 870, 887, 918, 1060, 1097, 1126, 1219, 1248, 1283, 1397, 1470, 1487, 1577, 3111, 3179, 3211, 3228, 3256
Zero-point energy: 53.7 kcal/mol
Entropy at 298.15 K (vibrations below 60 cm^-1 counted as 60): 359.9 J/(mol K)
Rotational constants (GHz): 3.928, 0.729, 0.671

BrCc1ccncc1, C6H6BrN

Harmonic vibrations (cm^-1): 30, 90, 237, 324, 381, 478, 555, 641, 678, 756, 826, 847, 879, 890, 980, 1004, 1009, 1091, 1099, 1137, 1233, 1240, 1268, 1270, 1369, 1447, 1492, 1532, 1615, 1649, 3110, 3175, 3176, 3180, 3193, 3196
Zero-point energy: 67.3 kcal/mol
Entropy at 298.15 K (vibrations below 60 cm^-1 counted as 60): 363.1 J/(mol K)
Rotational constants (GHz): 4.055, 0.668, 0.631

C#CCCBr, C4H5Br

Harmonic vibrations (cm^-1): 88, 132, 242, 337, 441, 652, 663, 693, 761, 953, 989, 1064, 1164, 1240, 1310, 1353, 1485, 1494, 2177, 3063, 3108, 3113, 3182, 3462
Zero-point energy: 47.4 kcal/mol
Entropy at 298.15 K (vibrations below 60 cm^-1 counted as 60): 333.0 J/(mol K)
Rotational constants (GHz): 26.473, 1.037, 1.011

C=C(C)CBr, C4H7Br

Harmonic vibrations (cm^-1): 82, 171, 179, 375, 403, 471, 623, 748, 836, 896, 926, 998, 1034, 1069, 1161, 1241, 1329, 1417, 1451, 1480, 1493, 1506, 1702, 3035, 3097, 3100, 3136, 3148, 3172, 3238
Zero-point energy: 62.2 kcal/mol
Entropy at 298.15 K (vibrations below 60 cm^-1 counted as 60): 338.5 J/(mol K)
Rotational constants (GHz): 6.844, 1.609, 1.441

CC(C)(C)CBr, C5H11Br

Harmonic vibrations (cm^-1): 102, 180, 222, 261, 274, 290, 332, 380, 403, 450, 678, 760, 870, 932, 956, 957, 966, 1048, 1049, 1146, 1220, 1293, 1298, 1315, 1401, 1406, 1429, 1475, 1485, 1492, 1494, 1512, 1513, 1526, 3026, 3030, 3034, 3084, 3102, 3104, 3105, 3110, 3121, 3124, 3150
Zero-point energy: 94.5 kcal/mol
Entropy at 298.15 K (vibrations below 60 cm^-1 counted as 60): 365.8 J/(mol K)
Rotational constants (GHz): 4.419, 1.158, 1.155

CC(C)CBr, C4H9Br

Harmonic vibrations (cm^-1): 104, 190, 223, 252, 305, 390, 413, 676, 828, 869, 935, 970, 977, 1084, 1142, 1206, 1242, 1261, 1353, 1382, 1407, 1423, 1479, 1496, 1501, 1511, 1519, 3030, 3032, 3045, 3085, 3103, 3108, 3117, 3130, 3153
Zero-point energy: 77.1 kcal/mol
Entropy at 298.15 K (vibrations below 60 cm^-1 counted as 60): 343.7 J/(mol K)
Rotational constants (GHz): 7.567, 1.421, 1.260